## Effects of one substituent, calculated (gas phase, 298.15 K, ±2 kJ/mol)

### Bond dissociation enthalpy

substituent,molecule,product,bond dissociation enthalpy (kJ/mol)
cyclopropyl,O=C(O)c1cccc(C2CC2)c1,O=C(O)c1c[c]cc(C2CC2)c1 + [H],472.3
methylsulfinyl,CS(=O)c1cccc(C(=O)O)c1,CS(=O)c1c[c]cc(C(=O)O)c1 + [H],473.0
isopropyl,CC(C)c1cccc(C(=O)O)c1,CC(C)c1c[c]cc(C(=O)O)c1 + [H],472.1
trimethylsilyl,C[Si](C)(C)c1cccc(C(=O)O)c1,C[Si](C)(C)c1c[c]cc(C(=O)O)c1 + [H],470.7
methylsulfonyl,CS(=O)(=O)c1cccc(C(=O)O)c1,CS(=O)(=O)c1c[c]cc(C(=O)O)c1 + [H],475.4
allyl,C=CCc1cccc(C(=O)O)c1,C=CCc1c[c]cc(C(=O)O)c1 + [H],472.2
methylthio,CSc1cccc(C(=O)O)c1,CSc1c[c]cc(C(=O)O)c1 + [H],472.7
phenyl,O=C(O)c1cccc(-c2ccccc2)c1,O=C(O)c1c[c]cc(-c2ccccc2)c1 + [H],472.7

### Deprotonation enthalpy

substituent,molecule,product,deprotonation enthalpy (kJ/mol)
trifluoromethoxy,N#CNC(OC(F)(F)F)C(=O)O,N#CN[C-](OC(F)(F)F)C(=O)O,1430.6
4-cyanophenyl,N#CNC(C(=O)O)c1ccc(C#N)cc1,N#CN[C-](C(=O)O)c1ccc(C#N)cc1,1362.7
4-fluorophenyl,N#CNC(C(=O)O)c1ccc(F)cc1,N#CN[C-](C(=O)O)c1ccc(F)cc1,1409.2
2-furyl,N#CNC(C(=O)O)c1ccco1,N#CN[C-](C(=O)O)c1ccco1,1412.7
H,N#CNCC(=O)O,N#CN[CH-]C(=O)O,1471.7
aminomethyl,N#CNC(CN)C(=O)O,N#CN[C-](CN)C(=O)O,1487.1